Calculated positions (Å), a relaxed molecule. Atoms in the order of the SMILES, hydrogens last

**C=CCC(=O)CC(F)F**

atom x y z
C1 -2.06 -0.43 -1.61
C2 -0.75 -0.66 -1.65
C3 0.30 0.40 -1.47
C4 1.06 0.14 -0.18
O5 2.14 -0.40 -0.17
C6 0.39 0.60 1.10
C7 0.91 -0.12 2.31
F8 0.43 0.47 3.43
F9 0.46 -1.41 2.31
H10 -2.77 -1.23 -1.73
H11 -2.45 0.57 -1.46
H12 -0.38 -1.67 -1.80
H13 -0.18 1.38 -1.42
H14 1.02 0.38 -2.28
H15 -0.69 0.45 1.04
H16 0.57 1.67 1.21
H17 2.00 -0.15 2.36

Bonds of each atom but hydrogen, with their lengths:
C1: C2 1.33, H10 1.08, H11 1.08
C2: C1 1.33, C3 1.50, H12 1.09
C3: C2 1.50, C4 1.52, H13 1.09, H14 1.08
C4: C3 1.52, O5 1.21, C6 1.52
O5: C4 1.21
C6: C4 1.52, C7 1.50, H15 1.09, H16 1.09
C7: C6 1.50, F8 1.35, F9 1.37, H17 1.09
F8: C7 1.35
F9: C7 1.37

Double bonds: C1=C2, C4=O5

Angles: C1–C2–C3 124°, C2–C3–C4 109°, C3–C4–O5 122°, C3–C4–C6 116°, O5–C4–C6 122°, C4–C6–C7 112°, C6–C7–F8 110°, C6–C7–F9 110°, F8–C7–F9 107°